Reaction enthalpies from bond strengths, computed (gas phase, 298.15 K, bond dissociation enthalpies in kcal/mol, from a machine-learned potential, ±0.6 kcal/mol)

Nc1cocc1Cc1ccccc1 + Cl -> Nc1cocc1C(Cl)c1ccccc1 + [H][H]: ΔH 15.8 kcal/mol
  broken: C-H in Nc1cocc1Cc1ccccc1 83.7, Cl-H in Cl 103.0
  formed: C-Cl in Nc1cocc1C(Cl)c1ccccc1 66.8, H-H in [H][H] 104.1